Geometry, calculated (gas phase, Å, at the energy minimum):

29
C9H15NO3S
N -0.4165 -1.5636 0.0693
H -0.4840 2.9503 -1.1268
C 0.9345 1.7901 -2.1620
C 0.4008 1.6453 1.9839
C -0.0639 1.9679 -1.2948
H 1.3332 2.6541 -2.6789
H 1.6653 0.3600 -3.5589
O -1.7689 2.6737 0.9825
C 0.2227 -0.4107 -0.5240
H -1.7679 -2.3733 2.5152
C 1.5303 0.4518 -2.4802
H 2.5314 0.3877 -2.0439
H -1.3464 -1.7904 -0.2404
C -0.0777 -1.9828 1.3256
H 0.8811 0.6827 2.1449
H -1.6620 0.5899 -0.9101
C -0.6702 0.8377 -0.5098
H -0.2244 -0.7970 -2.5903
S -1.1278 1.3992 1.1414
O -1.8417 0.3333 1.7880
C -1.0373 -2.9545 1.9532
H 1.2023 -1.6303 -1.9810
H 1.0171 2.3245 1.3996
O 0.9251 -1.5868 1.8962
H -0.4963 -3.5989 2.6379
C 0.6615 -0.6853 -1.9585
H 1.1128 -0.2258 0.0785
H 0.1290 2.1059 2.9311
H -1.5621 -3.5544 1.2123
SMILES: CC(=O)N[C@H]1CCC=C[C@@H]1S(C)(=O)=O

18
C7H7NO3
C -1.7411 1.8432 -0.8035
C -2.0230 0.6429 -0.1520
C 1.2579 -0.8713 0.3443
C -0.4190 2.1592 -1.0853
C 1.8083 -2.8907 1.3394
H 1.2821 -3.7124 1.8107
H 2.5034 -2.4277 2.0349
O -2.7085 2.7183 -1.1753
O 0.7927 -1.9589 0.9555
C 0.1823 0.0843 -0.0555
O 2.4294 -0.6670 0.1278
H -0.1827 3.0845 -1.5895
N -1.0869 -0.2237 0.2171
C 0.5598 1.2597 -0.7017
H 2.3561 -3.2335 0.4655
H 1.6063 1.4431 -0.8908
H -3.5667 2.3720 -0.9187
H -3.0503 0.3778 0.0772
SMILES: COC(=O)c1ccc(O)cn1

16
C5H7NO3
H 3.0672 -0.3543 1.4463
C 0.2060 -0.1750 -0.0483
H -2.7065 0.6630 0.5024
C 2.1644 -0.7938 1.0359
H -0.3341 1.1900 -2.6847
O 1.3945 0.2790 0.5059
N -1.7227 0.4702 0.4186
C -1.1300 0.9099 -1.9727
H -0.3196 1.9441 -0.2828
H 1.6151 -1.3178 1.8179
H 2.4289 -1.5002 0.2449
H 0.3737 -0.9548 -0.8012
C -0.7346 0.9634 -0.5253
O -1.1236 -1.3680 1.7745
C -0.9511 -0.5423 0.9202
O -2.2277 0.5866 -2.3515
SMILES: CO[C@H]1C(=O)N[C@@H]1C=O

36
C14H17N3O2
C 1.2229 0.2195 0.2054
C 1.2894 -0.6330 1.3628
H -1.5826 0.2352 -1.0989
C 1.9104 -0.4297 -0.8360
C -3.5309 0.6539 1.5696
H -4.1230 1.4747 1.9752
C -0.1266 2.1806 1.0722
C 1.4436 1.3618 -2.3096
H -1.6523 -0.8485 0.2997
H -1.5075 1.8144 2.4991
H -3.7450 -1.4129 -0.7856
H 0.8200 -0.4573 2.3138
H 3.9999 -3.3168 0.6718
C 2.0016 -1.7317 1.0111
N -1.1813 1.3549 1.6577
H 2.2147 -2.6183 1.5804
C -2.3183 1.1292 0.7775
C -3.5996 -0.3675 -0.5198
H 2.5561 -0.3937 -2.8961
C 3.1559 -2.5639 -1.0410
H -3.1922 0.0170 2.3938
O 3.2637 -2.5236 -2.2448
N 3.7237 -3.5448 -0.2659
H 1.5117 1.8258 -3.2834
H 0.5658 2.4361 1.8778
C 2.0349 0.1254 -2.1097
C 0.6233 1.4681 -0.0196
O -4.3403 -0.0946 0.6749
H -3.9910 0.2546 -1.3291
H 4.3698 -4.1183 -0.7792
C -2.1527 -0.0244 -0.2100
N 2.3992 -1.6342 -0.3246
H 0.2881 2.9789 -1.4872
H -0.5165 3.1226 0.6624
C 0.7479 2.0199 -1.2839
H -2.5828 2.0405 0.2196
SMILES: NC(=O)n1ccc2c(CN[C@H]3CCOC3)cccc21